Addition of bromine to the C=C bond with BrBr by substituent, calculated (gas phase, 298.15 K, ±1.8 kJ/mol)

substituent: molecule; product; reaction enthalpy (kJ/mol)
- aminomethyl: C=C(C)CN; CC(Br)(CN)CBr; -129.8
- benzyl: C=C(C)Cc1ccccc1; CC(Br)(CBr)Cc1ccccc1; -125.3
- methyl: isobutene, C=C(C)C; CC(C)(Br)CBr; -123.5
- cyclopropyl: isopropenylcyclopropane, C=C(C)C1CC1; CC(Br)(CBr)C1CC1; -122.5
- 2-oxopropyl: C=C(C)CC(C)=O; CC(=O)CC(C)(Br)CBr; -120.1
- chloromethyl: C=C(C)CCl; CC(Br)(CCl)CBr; -118.9
- 2-hydroxyethyl: C=C(C)CCO; CC(Br)(CBr)CCO; -116.3
- acetoxy: C=C(C)OC(C)=O; CC(=O)OC(C)(Br)CBr; -114.1
- hydroxy: C=C(C)O; CC(O)(Br)CBr; -112.4
- methoxy: C=C(C)OC; COC(C)(Br)CBr; -112.2
- phenyl: isopropenylbenzene, C=C(C)c1ccccc1; CC(Br)(CBr)c1ccccc1; -111.2
- 4-fluorophenyl: C=C(C)c1ccc(F)cc1; CC(Br)(CBr)c1ccc(F)cc1; -108.9
- carbamoyl: C=C(C)C(N)=O; CC(Br)(CBr)C(N)=O; -108.3
- 4-chlorophenyl: C=C(C)c1ccc(Cl)cc1; CC(Br)(CBr)c1ccc(Cl)cc1; -108.3
- isopropenyl: C=C(C)C(=C)C; C=C(C)C(C)(Br)CBr; -107.6
- 2-thienyl: 2-isopropenylthiophene, C=C(C)c1cccs1; CC(Br)(CBr)c1cccs1; -107.6
- methoxycarbonyl: C=C(C)C(=O)OC; COC(=O)C(C)(Br)CBr; -105.6
- bromo: C=C(C)Br; CC(Br)(Br)CBr; -102.7
- ethynyl: isopropenylacetylene, C#CC(=C)C; C#CC(C)(Br)CBr; -97.9
- nitro: C=C(C)[N+](=O)[O-]; CC(Br)(CBr)[N+](=O)[O-]; -96.3